Bond lengths and angles of CS[C@H]1NC[C@H](C(=O)O)[C@]1(F)/C=C\c1snnc1C(C)(C)C (computed, isolated molecules, atoms numbered as in the SMILES, hydrogens last)

bond: length (Å)
C1-S2: 1.804
S2-C3: 1.793
C3-N4: 1.455
N4-C5: 1.466
C5-C6: 1.558
C6-C7: 1.505
C7=O8: 1.205
C7-O9: 1.344
C6-C10: 1.550
C10-F11: 1.393
C10-C12: 1.495
C12=C13: 1.336
C13-C14: 1.471
C14:S15: 1.695
S15:N16: 1.674
N16:N17: 1.287
N17:C18: 1.369
C18-C19: 1.515
C19-C20: 1.528
C19-C21: 1.532
C19-C22: 1.532
C10-C3: 1.536
C18:C14: 1.381

angle: value (degrees)
C1-S2-C3: 97.9
S2-C3-N4: 114.1
S2-C3-C10: 112.1
N4-C3-C10: 105.2
C3-N4-C5: 103.8
N4-C5-C6: 107.7
C5-C6-C7: 112.0
C5-C6-C10: 103.7
C7-C6-C10: 110.8
C6-C7-O8: 124.6
C6-C7-O9: 112.4
O8-C7-O9: 123.0
C6-C10-F11: 105.9
C6-C10-C12: 116.8